Calculated bonds broken and formed (gas phase, 298.15 K, bond dissociation enthalpies in kJ/mol, ±2 kJ/mol):

COC(=O)CC=Cc1ccccc1 + methane (C) → CC=CCC(=O)OC + benzene (c1ccccc1): ΔH 29 kJ/mol
  broken: C-C in COC(=O)CC=Cc1ccccc1 488, C-H in methane (C) 438
  formed: C-C in CC=CCC(=O)OC 426, C-H in benzene (c1ccccc1) 471

COC=CCC(=O)OC + chloromethane (CCl) → methane (C) + COC(=O)CC=COCCl: ΔH -23 kJ/mol
  broken: H-C in COC=CCC(=O)OC 410, C-Cl in chloromethane (CCl) 350
  formed: H-C in methane (C) 438, C-Cl in COC(=O)CC=COCCl 345

COC=CCC(N)=O + chloromethane (CCl) → COC=CCC(C)=O + NCl: ΔH 156 kJ/mol
  broken: C-N in COC=CCC(N)=O 414, C-Cl in chloromethane (CCl) 350
  formed: C-C in COC=CCC(C)=O 352, N-Cl in NCl 256

COC=CCC1CC1 + bromine (BrBr) → BrCC1CC1 + COC=CBr: ΔH -16 kJ/mol
  broken: C-C in COC=CCC1CC1 412, Br-Br in bromine (BrBr) 192
  formed: C-Br in BrCC1CC1 288, C-Br in COC=CBr 332

COC=CCCc1ccccc1 + chlorine (ClCl) → hydrogen chloride (Cl) + ClCOC=CCCc1ccccc1: ΔH -130 kJ/mol
  broken: H-C in COC=CCCc1ccccc1 411, Cl-Cl in chlorine (ClCl) 242
  formed: H-Cl in hydrogen chloride (Cl) 431, C-Cl in ClCOC=CCCc1ccccc1 352

COC=CCOC(C)=O + hydrogen peroxide (OO) → COC=CCOO + acetic acid (CC(=O)O): ΔH -16 kJ/mol
  broken: O-C in COC=CCOC(C)=O 421, O-O in hydrogen peroxide (OO) 210
  formed: O-O in COC=CCOO 190, C-O in acetic acid (CC(=O)O) 457